**Bond lengths and angles (computed, isolated molecules, atoms numbered as in the SMILES, hydrogens last)**

C#Cc1cccc(CO)n1

| bond | length (Å) |
| --- | --- |
| C1#C2 | 1.206 |
| C2-C3 | 1.434 |
| C3:C4 | 1.391 |
| C4:C5 | 1.391 |
| C5:C6 | 1.383 |
| C6:C7 | 1.396 |
| C7-C8 | 1.510 |
| C8-O9 | 1.401 |
| C7:N10 | 1.327 |
| N10:C3 | 1.345 |
| C1-H11 | 1.062 |
| C4-H12 | 1.079 |
| C5-H13 | 1.080 |
| C6-H14 | 1.081 |
| C8-H15 | 1.094 |
| C8-H16 | 1.094 |
| O9-H17 | 0.968 |

| angle | value (degrees) |
| --- | --- |
| C1-C2-C3 | 178.7 |
| C2-C3-C4 | 120.3 |
| C2-C3-N10 | 117.1 |
| C4-C3-N10 | 122.6 |
| C3-C4-C5 | 118.5 |
| C4-C5-C6 | 119.1 |
| C5-C6-C7 | 118.6 |
| C6-C7-C8 | 121.4 |
| C6-C7-N10 | 122.9 |
| C8-C7-N10 | 115.7 |
| C7-C8-O9 | 112.2 |
| C7-N10-C3 | 118.4 |

C#Cc1cccc(NC(C)=O)n1

| bond | length (Å) |
| --- | --- |
| C1#C2 | 1.206 |
| C2-C3 | 1.435 |
| C3:C4 | 1.393 |
| C4:C5 | 1.388 |
| C5:C6 | 1.385 |
| C6:C7 | 1.398 |
| C7-N8 | 1.397 |
| N8-C9 | 1.372 |
| C9-C10 | 1.509 |
| C9=O11 | 1.215 |
| C7:N12 | 1.331 |
| N12:C3 | 1.340 |
| C1-H13 | 1.061 |
| C4-H14 | 1.079 |
| C5-H15 | 1.080 |
| C6-H16 | 1.076 |
| N8-H17 | 1.006 |
| C10-H18 | 1.088 |
| C10-H19 | 1.089 |
| C10-H20 | 1.085 |

| angle | value (degrees) |
| --- | --- |
| C1-C2-C3 | 178.4 |
| C2-C3-C4 | 120.1 |
| C2-C3-N12 | 116.9 |
| C4-C3-N12 | 123.0 |
| C3-C4-C5 | 118.0 |
| C4-C5-C6 | 120.1 |
| C5-C6-C7 | 117.1 |
| C6-C7-N8 | 123.6 |
| C6-C7-N12 | 123.9 |
| N8-C7-N12 | 112.4 |
| C7-N8-C9 | 128.7 |
| N8-C9-C10 | 114.1 |
| N8-C9-O11 | 123.7 |
| C10-C9-O11 | 122.2 |

C#Cc1cccc(OC(C)=O)n1

| bond | length (Å) |
| --- | --- |
| C1#C2 | 1.206 |
| C2-C3 | 1.434 |
| C3:C4 | 1.392 |
| C4:C5 | 1.390 |
| C5:C6 | 1.384 |
| C6:C7 | 1.392 |
| C7-O8 | 1.384 |
| O8-C9 | 1.366 |
| C9-C10 | 1.496 |
| C9=O11 | 1.198 |
| C7:N12 | 1.313 |
| N12:C3 | 1.345 |
| C1-H13 | 1.061 |
| C4-H14 | 1.079 |
| C5-H15 | 1.080 |
| C6-H16 | 1.078 |
| C10-H17 | 1.088 |
| C10-H18 | 1.084 |
| C10-H19 | 1.087 |

| angle | value (degrees) |
| --- | --- |
| C1-C2-C3 | 178.1 |
| C2-C3-C4 | 120.1 |
| C2-C3-N12 | 117.0 |
| C4-C3-N12 | 122.9 |
| C3-C4-C5 | 118.4 |
| C4-C5-C6 | 119.3 |
| C5-C6-C7 | 117.0 |
| C6-C7-O8 | 120.7 |
| C6-C7-N12 | 125.3 |
| O8-C7-N12 | 113.9 |
| C7-O8-C9 | 118.1 |
| O8-C9-C10 | 109.8 |
| O8-C9-O11 | 123.8 |
| C10-C9-O11 | 126.4 |

C#Cc1cccc(S)n1

| bond | length (Å) |
| --- | --- |
| C1#C2 | 1.206 |
| C2-C3 | 1.435 |
| C3:C4 | 1.392 |
| C4:C5 | 1.390 |
| C5:C6 | 1.383 |
| C6:C7 | 1.399 |
| C7-S8 | 1.761 |
| C7:N9 | 1.328 |
| N9:C3 | 1.344 |
| C1-H10 | 1.061 |
| C4-H11 | 1.079 |
| C5-H12 | 1.080 |
| C6-H13 | 1.080 |
| S8-H14 | 1.337 |

| angle | value (degrees) |
| --- | --- |
| C1-C2-C3 | 178.4 |
| C2-C3-C4 | 120.0 |
| C2-C3-N9 | 116.7 |
| C4-C3-N9 | 123.3 |
| C3-C4-C5 | 118.2 |
| C4-C5-C6 | 119.3 |
| C5-C6-C7 | 118.1 |
| C6-C7-S8 | 118.4 |
| C6-C7-N9 | 123.8 |
| S8-C7-N9 | 117.8 |
| C7-N9-C3 | 117.4 |